Electron affinities of radicals, calculated (isolated molecules, 298.15 K, ±0.5 kcal/mol)

radical	anion	electron affinity (kcal/mol)
[O]CCCCC[N+](=O)[O-]	O=[N+]([O-])CCCCC[O-]	56.2
CSCOC(=O)[C](O)S(C)(=O)=O	CSCOC(=O)[C-](O)S(C)(=O)=O	60.7
[CH2]S(=O)(=O)C(O)C(=O)OCSC	[CH2-]S(=O)(=O)C(O)C(=O)OCSC	68.5